**Computed proton affinities of ONc1ccnc2n[nH]nc12 (isolated molecules, 298.15 K, ±0.5 kcal/mol)**

ion formed: atom, proton affinity (kcal/mol)
- ONc1cc[nH+]c2n[nH]nc12: N, 229.8
- ONc1ccnc2[nH+][nH]nc12: N, 207.0
- ONc1ccnc2n[nH][nH+]c12: N, 203.0
- O[NH2+]c1ccnc2n[nH]nc12: N, 196.7